# Computed enthalpies of isomers of C8H11Cl2F3O2 (gas phase, 298.15 K, from a machine-learned potential, ±1 kJ/mol)

| isomer | relative enthalpy (kJ/mol) |
| --- | --- |
| FC(F)(F)O[C@]1(OCCl)CCC[C@H](Cl)C1 | 0 |
| FC(F)(F)O[C@]1(OCCl)CCC[C@@H](Cl)C1 | 3 |